Heats of reaction (computed, isolated molecules, 298.15 K, from a machine-learned potential, ±0.7 kcal/mol):

reaction                                                                     heat of reaction (kcal/mol)  Gibbs energy of reaction (kcal/mol)  log10 K
OC1CCC(c2ccncc2)CC1 + O[N+](=O)[O-] ⇌ O=[N+]([O-])c1cc(C2CCC(O)CC2)ccn1 + O  -29.4                        -27.7                                20.3
CP(COC(F)F)c1nnc(F)[nH]1 + ClCl ⇌ CP(COC(F)(F)Cl)c1nnc(F)[nH]1 + Cl          -26.5                        -24.9                                18.2
CSc1cscc1C#N + C ⇌ C#N + CSc1cscc1C                                          7.9                          7.1                                  -5.2
CCc1ccccc1CC + O[N+](=O)[O-] ⇌ CCc1cccc([N+](=O)[O-])c1CC + O                -28.4                        -26.9                                19.7
NC(=O)c1cc(Cl)no1 + O ⇌ N + O=C(O)c1cc(Cl)no1                                5.0                          5.3                                  -3.9
CC(C)(CN)S(C)(=O)=O + ClCl ⇌ CC(C)(C(N)Cl)S(C)(=O)=O + Cl                    -33.5                        -32.4                                23.8
CS(=O)(=O)C1OCOO1 + ClCl ⇌ O=S(=O)(CCl)C1OCOO1 + Cl                          -21.9                        -21.4                                15.7
CS(=O)(=O)C1CC(C(F)(F)F)CO1 + ClCl ⇌ CS(=O)(=O)C1OCC(C(F)(F)F)C1Cl + Cl      -24.0                        -23.3                                17.0